## Reaction enthalpies from bond strengths (computed, isolated molecules, 298.15 K, bond dissociation enthalpies in kJ/mol, ±2 kJ/mol)

CCc1coc(C)n1 + BrBr → Br + Cc1nc(C(C)Br)co1
Broken: H-C in CCc1coc(C)n1 368.9, Br-Br in BrBr 192.5
Formed: H-Br in Br 364.7, C-Br in Cc1nc(C(C)Br)co1 245.3
ΔH = 561.4 - 610.0 = -48.6 kJ/mol

CCc1coc(CO)n1 + CCl → CC(C)c1coc(CO)n1 + Cl
Broken: C-H in CCc1coc(CO)n1 369.3, C-Cl in CCl 349.7
Formed: C-C in CC(C)c1coc(CO)n1 325.5, H-Cl in Cl 431.1
ΔH = 719.0 - 756.6 = -37.6 kJ/mol